# Electron affinities of radicals (calculated, isolated molecules, 298.15 K, machine-learned potential, ±2 kJ/mol)

| radical | anion | electron affinity (kJ/mol) |
| --- | --- | --- |
| NC(=O)c1ccc(C[O])s1 | NC(=O)c1ccc(C[O-])s1 | 255.1 |
| [NH]C(=O)c1cccs1 | [NH-]C(=O)c1cccs1 | 302.8 |
| [NH]C(=O)c1ccc(CO)s1 | [NH-]C(=O)c1ccc(CO)s1 | 316.9 |
| [NH]C(=O)c1ccc([N+](=O)[O-])s1 | [NH-]C(=O)c1ccc([N+](=O)[O-])s1 | 361.8 |